## Conformers, computed (gas phase, atoms numbered as in the SMILES, hydrogens last, ±0.004 eV)

### CS(=O)(=O)[C@@]1(C(=O)O)CN(C(F)F)C[C@](/C=N/O)(NN)C1

conformer: shape, energy above the lowest (eV)
- 1: C1-S2-C5-C6 -63°; S2-C5-C6-O7 87°; C5-C6-O8-H25 179°; C9-N10-C11-F12 71°; C14-C15-C16-N17 7°; S2 on C5 equatorial; C6 on C5 axial; C11 on N10 equatorial; C16 on C15 equatorial; N19 on C15 axial, 0.000
- 2: C1-S2-C5-C6 -58°; S2-C5-C6-O7 93°; C5-C6-O8-H25 174°; C9-N10-C11-F12 -170°; C14-C15-C16-N17 107°; S2 on C5 equatorial; C6 on C5 axial; C11 on N10 equatorial; C16 on C15 equatorial; N19 on C15 axial, 0.009
- 3: C1-S2-C5-C6 80°; S2-C5-C6-O7 116°; C5-C6-O8-H25 178°; C9-N10-C11-F12 -141°; C14-C15-C16-N17 -106°, 0.011
- 4: C1-S2-C5-C6 -162°; S2-C5-C6-O7 120°; C5-C6-O8-H25 177°; C9-N10-C11-F12 -57°; C14-C15-C16-N17 -106°, 0.085
- 5: C1-S2-C5-C6 162°; S2-C5-C6-O7 -109°; C5-C6-O8-H25 -177°; C9-N10-C11-F12 -61°; C14-C15-C16-N17 81°; S2 on C5 equatorial; C6 on C5 axial; C11 on N10 equatorial; C16 on C15 equatorial; N19 on C15 axial; hydrogen bond N20-H···O7 2.15 Å, 0.095

### CS(=O)(=O)[C@@]1(C(=O)O)CN(C(F)F)C[C@](/C=N\O)(NN)C1

- 1: C1-S2-C5-C6 -67°; S2-C5-C6-O7 82°; C5-C6-O8-H25 177°; C9-N10-C11-F12 -61°; C14-C15-C16-N17 -76°; S2 on C5 equatorial; C6 on C5 axial; C11 on N10 equatorial; C16 on C15 equatorial; N19 on C15 axial, 0.000
- 2: C1-S2-C5-C6 -75°; S2-C5-C6-O7 -112°; C5-C6-O8-H25 -179°; C9-N10-C11-F12 -64°; C14-C15-C16-N17 62°; S2 on C5 equatorial; C6 on C5 axial; C11 on N10 equatorial; C16 on C15 equatorial; N19 on C15 axial; hydrogen bond N19-H···O7 2.04 Å, 0.047
- 3: C1-S2-C5-C6 -44°; S2-C5-C6-O7 95°; C5-C6-O8-H25 175°; C9-N10-C11-F12 -71°; C14-C15-C16-N17 -62°, 0.104
- 4: C1-S2-C5-C6 -73°; S2-C5-C6-O7 -111°; C5-C6-O8-H25 -180°; C9-N10-C11-F12 -174°; C14-C15-C16-N17 63°; S2 on C5 equatorial; C6 on C5 axial; C11 on N10 equatorial; C16 on C15 equatorial; N19 on C15 axial; hydrogen bond N19-H···O7 2.08 Å, 0.138
- 5: C1-S2-C5-C6 -165°; S2-C5-C6-O7 97°; C5-C6-O8-H25 174°; C9-N10-C11-F12 -74°; C14-C15-C16-N17 -62°, 0.165

### C#CCC[SiH3]

- 1: C2-C3-C4-Si5 180°, 0.000
- 2: C2-C3-C4-Si5 62°, 0.007

### Fc1ccc([C@@H]2N[C@@H]2C(F)F)cc1

- 1: C4-C5-C6-N7 167°; N7-C8-C9-F10 85°, 0.000
- 2: C4-C5-C6-N7 143°; N7-C8-C9-F10 -164°, 0.118
- 3: C4-C5-C6-N7 166°; N7-C8-C9-F10 -160°, 0.148